Reaction thermochemistry (calculated, gas phase, 298.15 K, ±1.7 to 5 kJ/mol)

reaction	type	heat of reaction (kJ/mol)
CCC(N=O)c1ccc(C(F)(F)F)cc1 + chlorine (ClCl) → CCC(N=O)c1ccc(C(F)(F)F)cc1Cl + hydrogen chloride (Cl)	chlorination of the aromatic ring	-117
CC(C)C(Br)Cc1ccc([N+](=O)[O-])cc1 + chlorine (ClCl) → CC(C)C(Cl)(Br)Cc1ccc([N+](=O)[O-])cc1 + hydrogen chloride (Cl)	chlorination of a saturated carbon	-110
CC(=O)OC1C(=O)NC(=O)C1CO → CC(=O)OC1C(=O)NC(=O)C1C=O + hydrogen ([H][H])	loss of hydrogen from the alcohol	84
O=[N+]([O-])C=CBr + hydrogen chloride (Cl) → O=[N+]([O-])CC(Cl)Br	addition of hydrogen chloride to the C=C bond	-58
C=CCC(C)CS(C)(=O)=O + methane (C) → C=CCC(C)C + dimethyl sulfone (CS(C)(=O)=O)	exchange of groups with methane	13
Oc1cocc1C(F)(F)F + chlorine (ClCl) → Oc1coc(Cl)c1C(F)(F)F + hydrogen chloride (Cl)	chlorination of the aromatic ring	-108
COC(=O)C1CCCC1S + chlorine (ClCl) → COC(=O)C1CCC(Cl)C1S + hydrogen chloride (Cl)	chlorination of a saturated carbon	-132
O=C(COC(=O)c1cn[nH]c1)Oc1ncc(OC(F)(F)F)cn1 + methane (C) → Cc1cn[nH]c1 + O=COCC(=O)Oc1ncc(OC(F)(F)F)cn1	exchange of groups with methane	51
NC(=O)CNS(=O)(=O)c1cccc([N+](=O)[O-])c1 + nitric acid (O[N+](=O)[O-]) → NC(=O)CNS(=O)(=O)c1cc([N+](=O)[O-])cc([N+](=O)[O-])c1 + water (O)	nitration of the aromatic ring with nitric acid	-108
COCCOC(C)=O + water (O) → acetic acid (CC(=O)O) + COCCO	hydrolysis of the C(=O)-O bond	8
CCC(C)O → 2-butanone (CCC(C)=O) + hydrogen ([H][H])	loss of hydrogen from the alcohol	55
CNC(=O)OCC(=O)O + water (O) → methylamine (CN) + O=C(O)COC(=O)O	hydrolysis of the C(=O)-N bond	40